Computed positions (Å), a relaxed molecule. Atoms in no particular order

atom,x (Å),y (Å),z (Å)
H1,-1.974,2.529,-1.373
C2,-0.511,0.983,-0.973
H3,1.547,1.279,-1.605
C4,-0.428,-0.512,-0.997
H5,-0.313,1.320,0.045
H6,-2.665,1.047,-0.703
H7,-0.006,-1.190,4.197
H8,0.380,1.251,-2.929
C9,0.544,1.582,-1.902
O10,0.666,-0.753,3.667
P11,0.947,-1.543,2.334
O12,2.392,-1.054,1.938
H13,-0.112,-2.379,-0.007
O14,0.039,-0.763,1.307
H15,3.058,-1.707,2.171
H16,0.494,2.671,-1.888
O17,0.763,-2.985,2.394
C18,-1.909,1.440,-1.380
H19,-2.145,1.096,-2.388
H20,-0.606,-1.011,-1.942
C21,-0.161,-1.300,0.036

SMILES: CC(C)/C=C\OP(=O)(O)O